# Reaction enthalpies from bond strengths, computed (isolated molecules, 298.15 K, bond dissociation enthalpies in kJ/mol, ±2 kJ/mol)

O=C(C=C(O)c1ccco1)CCl + hydrogen, [H][H] → chloromethane, CCl + O=CC=C(O)c1ccco1: ΔH -19 kJ/mol
  broken: C-C in O=C(C=C(O)c1ccco1)CCl 354, H-H in hydrogen, [H][H] 435
  formed: C-H in chloromethane, CCl 415, C-H in O=CC=C(O)c1ccco1 393

O=C(C=CO)CCF + hydrogen sulfide, S → FCCS + O=CC=CO: ΔH 44 kJ/mol
  broken: C-C in O=C(C=CO)CCF 369, S-H in hydrogen sulfide, S 380
  formed: C-S in FCCS 315, C-H in O=CC=CO 390